## Proton affinities (computed, gas phase, 298.15 K, from a machine-learned potential, ±1.8 kJ/mol)

### C=CC(S)OC=N

| ion formed | atom | proton affinity (kJ/mol) |
| --- | --- | --- |
| C=CC(S)OC=[NH2+] | N | 916 |

### C=CC([SiH3])OC=N

| ion formed | atom | proton affinity (kJ/mol) |
| --- | --- | --- |
| C=CC([SiH3])OC=[NH2+] | N | 929 |
| C=CC([SiH3])[OH+]C=N | O | 769 |